Conformers (calculated, isolated molecules, atoms numbered as in the SMILES, hydrogens last, ±0.1 kcal/mol):

**O=S(=O)(N[C@H]1CNC[C@@H]2CCCC[C@H]21)c1ccccc1**

conformer	shape	energy above the lowest (kcal/mol)
1	O1-S2-N4-C5 -49°; S2-N4-C5-C6 103°; O1-S2-C15-C16 19°; N4 on C5 axial; C10 on C9 equatorial; C13 on C14 equatorial; C8 on C9 equatorial; C5 on C14 equatorial	0.00
2	O1-S2-N4-C5 -31°; S2-N4-C5-C6 91°; O1-S2-C15-C16 12°; N4 on C5 axial; C10 on C9 equatorial; C13 on C14 equatorial; C8 on C9 equatorial; C5 on C14 equatorial	1.19
3	O1-S2-N4-C5 -29°; S2-N4-C5-C6 95°; O1-S2-C15-C16 14°; N4 on C5 axial; C10 on C9 equatorial; C13 on C14 equatorial; C8 on C9 equatorial; C5 on C14 equatorial	1.20
4	O1-S2-N4-C5 50°; S2-N4-C5-C6 55°; O1-S2-C15-C16 13°; N4 on C5 axial; C10 on C9 equatorial; C13 on C14 equatorial; C8 on C9 equatorial; C5 on C14 equatorial	4.58

**O=S(=O)(N[C@H]1CNC[C@@H]2CCCC[C@@H]21)c1ccccc1**

conformer	shape	energy above the lowest (kcal/mol)
1	O1-S2-N4-C5 -176°; S2-N4-C5-C6 106°; O1-S2-C15-C16 32°	0.00
2	O1-S2-N4-C5 53°; S2-N4-C5-C6 98°; O1-S2-C15-C16 -21°	2.53
3	O1-S2-N4-C5 45°; S2-N4-C5-C6 87°; O1-S2-C15-C16 -139°	2.65
4	O1-S2-N4-C5 -164°; S2-N4-C5-C6 89°; O1-S2-C15-C16 138°	2.69

**O=S(=O)(NC1CNCNC1)C1CCCCC1**

conformer	shape	energy above the lowest (kcal/mol)
1	O1-S2-N4-C5 -6°; S2-N4-C5-C6 84°; O1-S2-C11-C12 -179°; N4 on C5 equatorial; S2 on C11 equatorial	0.00
2	O1-S2-N4-C5 -7°; S2-N4-C5-C6 85°; O1-S2-C11-C12 55°; N4 on C5 equatorial; S2 on C11 equatorial	0.15
3	O1-S2-N4-C5 149°; S2-N4-C5-C6 154°; O1-S2-C11-C12 50°; N4 on C5 equatorial; S2 on C11 equatorial	0.38
4	O1-S2-N4-C5 10°; S2-N4-C5-C6 75°; O1-S2-C11-C12 60°; N4 on C5 equatorial; S2 on C11 equatorial	0.50
5	O1-S2-N4-C5 124°; S2-N4-C5-C6 -60°; O1-S2-C11-C12 178°; N4 on C5 equatorial; S2 on C11 equatorial	3.18

**O=S(=O)(N[C@H]1CNCSC1)[C@@]1(S)CCCS1**

conformer	shape	energy above the lowest (kcal/mol)
1	O1-S2-N4-C5 11°; S2-N4-C5-C6 144°; O1-S2-C11-S12 62°; S2-C11-S12-H26 55°; N4 on C5 axial	0.00
2	O1-S2-N4-C5 -143°; S2-N4-C5-C6 79°; O1-S2-C11-S12 -170°; S2-C11-S12-H26 -75°; N4 on C5 axial	0.61
3	O1-S2-N4-C5 -141°; S2-N4-C5-C6 81°; O1-S2-C11-S12 -51°; S2-C11-S12-H26 -98°; N4 on C5 axial	0.85
4	O1-S2-N4-C5 -11°; S2-N4-C5-C6 89°; O1-S2-C11-S12 58°; S2-C11-S12-H26 -74°; N4 on C5 equatorial	2.02
5	O1-S2-N4-C5 143°; S2-N4-C5-C6 151°; O1-S2-C11-S12 -180°; S2-C11-S12-H26 -126°; N4 on C5 equatorial	2.38

**O=S(=O)(N[C@H]1CO1)[C@H]1CNCOC[C@H]1CC[C@@H]1NCCCO1**

conformer	shape	energy above the lowest (kcal/mol)
1	O1-S2-N4-C5 -52°; S2-N4-C5-C6 -160°; O1-S2-C8-C9 178°; C13-C14-C15-C16 -67°; C14-C15-C16-C17 178°; C16 on C17 equatorial	0.00
2	O1-S2-N4-C5 174°; S2-N4-C5-C6 119°; O1-S2-C8-C9 -67°; C13-C14-C15-C16 -148°; C14-C15-C16-C17 55°; C16 on C17 equatorial; hydrogen bond N4-H···N18 1.88 Å	0.23
3	O1-S2-N4-C5 46°; S2-N4-C5-C6 -26°; O1-S2-C8-C9 42°; C13-C14-C15-C16 -168°; C14-C15-C16-C17 54°; C16 on C17 equatorial	1.67
4	O1-S2-N4-C5 175°; S2-N4-C5-C6 -28°; O1-S2-C8-C9 -55°; C13-C14-C15-C16 -67°; C14-C15-C16-C17 -60°; hydrogen bond N4-H···O22 2.05 Å	2.00
5	O1-S2-N4-C5 -30°; S2-N4-C5-C6 -169°; O1-S2-C8-C9 -172°; C13-C14-C15-C16 -163°; C14-C15-C16-C17 171°; C16 on C17 equatorial	3.18

**O=S(=O)(N[C@H]1CO1)[C@H]1CNCOC[C@@H]1CC[C@H]1NCCCO1**

conformer	shape	energy above the lowest (kcal/mol)
1	O1-S2-N4-C5 149°; S2-N4-C5-C6 86°; O1-S2-C8-C9 -73°; C13-C14-C15-C16 57°; C14-C15-C16-C17 65°; C16 on C17 equatorial; hydrogen bond N10-H···O1 2.29 Å	0.00
2	O1-S2-N4-C5 -49°; S2-N4-C5-C6 -162°; O1-S2-C8-C9 160°; C13-C14-C15-C16 -74°; C14-C15-C16-C17 163°; C16 on C17 equatorial	5.59